Electron affinities of radicals, calculated (isolated molecules, 298.15 K, ±0.02 eV)

radical,anion,electron affinity (eV)
[C]#Cc1ccc(Cl)o1,[C-]#Cc1ccc(Cl)o1,3.223
[C]#Cc1ccc(OC)o1,[C-]#Cc1ccc(OC)o1,2.734
C=C(C)c1ccc(-c2ccc([NH])cc2)o1,C=C(C)c1ccc(-c2ccc([NH-])cc2)o1,1.936